# Calculated heats of reaction (gas phase, 298.15 K, from a machine-learned potential, ±3 kJ/mol)

{"reaction": "CC(C)c1ccccc1S(C)(=O)=O + ClCl (chlorine) = CC(C)c1cccc(Cl)c1S(C)(=O)=O + Cl (hydrogen chloride)", "type": "chlorination of the aromatic ring", "heat_of_reaction_kj_per_mol": -86.6, "gibbs_energy_of_reaction_kj_per_mol": -82.6}
{"reaction": "CC(C)c1ccccc1S(C)(=O)=O + O[N+](=O)[O-] (nitric acid) = CC(C)c1cccc([N+](=O)[O-])c1S(C)(=O)=O + O (water)", "type": "nitration of the aromatic ring with nitric acid", "heat_of_reaction_kj_per_mol": -86.7, "gibbs_energy_of_reaction_kj_per_mol": -79.0}
{"reaction": "CC(C)c1ccccc1S(C)(=O)=O + ClCl (chlorine) = CC(C)(Cl)c1ccccc1S(C)(=O)=O + Cl (hydrogen chloride)", "type": "chlorination of a saturated carbon", "heat_of_reaction_kj_per_mol": -98.1, "gibbs_energy_of_reaction_kj_per_mol": -91.3}
{"reaction": "CC(C)c1ccccc1S(C)(=O)=O + O[N+](=O)[O-] (nitric acid) = CC(C)c1cc([N+](=O)[O-])ccc1S(C)(=O)=O + O (water)", "type": "nitration of the aromatic ring with nitric acid", "heat_of_reaction_kj_per_mol": -121.3, "gibbs_energy_of_reaction_kj_per_mol": -115.6}
{"reaction": "CC(C)c1ccccc1S(C)(=O)=O + ClCl (chlorine) = CC(C)c1ccccc1S(=O)(=O)CCl + Cl (hydrogen chloride)", "type": "chlorination of a saturated carbon", "heat_of_reaction_kj_per_mol": -96.8, "gibbs_energy_of_reaction_kj_per_mol": -94.3}
{"reaction": "CC(C)c1ccccc1S(C)(=O)=O + ClCl (chlorine) = CC(C)c1ccc(Cl)cc1S(C)(=O)=O + Cl (hydrogen chloride)", "type": "chlorination of the aromatic ring", "heat_of_reaction_kj_per_mol": -119.3, "gibbs_energy_of_reaction_kj_per_mol": -117.5}
{"reaction": "CC(C)c1ccccc1S(C)(=O)=O + C (methane) = CC (ethane) + CCc1ccccc1S(C)(=O)=O", "type": "exchange of groups with methane", "heat_of_reaction_kj_per_mol": 12.8, "gibbs_energy_of_reaction_kj_per_mol": 8.5}